Molecules relaxed and distorted: calculated positions (Å); atoms in the order of the SMILES, hydrogens last

# CC(C)C(=N)Cc1ccc(Cl)cc1

Relaxed:
27
positions
C -1.583 2.386 -0.403
C -1.543 0.888 -0.142
C -2.960 0.340 0.051
C -0.838 0.110 -1.235
N -0.633 0.508 -2.429
C -0.314 -1.253 -0.849
C 0.938 -1.123 -0.014
C 0.985 -1.571 1.303
C 2.140 -1.438 2.067
C 3.257 -0.845 1.500
Cl 4.702 -0.672 2.440
C 3.236 -0.385 0.188
C 2.076 -0.526 -0.559
H -2.196 2.619 -1.275
H -0.586 2.792 -0.564
H -2.028 2.900 0.448
H -0.980 0.710 0.779
H -3.551 0.501 -0.852
H -3.454 0.853 0.875
H -2.962 -0.727 0.270
H -0.991 1.453 -2.560
H -1.066 -1.805 -0.285
H -0.099 -1.799 -1.766
H 0.111 -2.037 1.741
H 2.176 -1.790 3.088
H 4.119 0.072 -0.235
H 2.046 -0.165 -1.579

102.8 kJ/mol higher:
27
positions
C -1.586 2.378 -0.408
C -1.530 0.951 -0.146
C -2.961 0.375 0.026
C -0.728 0.115 -1.182
N -0.623 0.492 -2.398
C -0.303 -1.253 -0.804
C 0.942 -1.114 0.005
C 0.958 -1.574 1.304
C 2.146 -1.446 2.069
C 3.260 -0.828 1.475
Cl 4.675 -0.617 2.448
C 3.284 -0.406 0.252
C 2.121 -0.576 -0.566
H -2.210 2.617 -1.253
H -0.600 2.825 -0.559
H -2.090 2.877 0.382
H -0.983 0.738 0.790
H -3.529 0.552 -0.849
H -3.482 0.902 0.877
H -2.941 -0.701 0.235
H -0.943 1.451 -2.589
H -1.051 -1.808 -0.314
H -0.082 -1.889 -1.785
H 0.147 -2.033 1.818
H 2.148 -1.853 3.126
H 4.072 0.094 -0.236
H 2.008 -0.141 -1.614

# N[C@](O)(CO)CF

244.4 kJ/mol higher:
15
positions
N -1.310 0.410 -0.264
C -0.164 -0.072 0.269
O -0.221 -0.348 1.800
C 0.905 1.079 0.063
O 0.944 1.650 -1.285
C 0.450 -1.359 -0.524
F -0.452 -2.321 -0.276
H -2.022 -0.485 -0.357
H -1.868 0.930 0.256
H -0.570 -1.249 1.698
H 0.437 1.737 0.871
H 1.891 0.790 0.499
H 0.141 1.606 -1.523
H 0.534 -1.070 -1.509
H 1.377 -1.520 -0.100

Relaxed:
15
positions
N -1.364 0.352 -0.277
C -0.103 -0.058 0.300
O -0.173 -0.353 1.685
C 0.871 1.106 0.181
O 0.990 1.536 -1.155
C 0.411 -1.263 -0.460
F -0.498 -2.308 -0.282
H -1.965 -0.446 -0.437
H -1.839 0.974 0.366
H -0.647 -1.184 1.783
H 0.516 1.904 0.840
H 1.858 0.801 0.522
H 0.087 1.579 -1.492
H 0.490 -1.059 -1.524
H 1.367 -1.582 -0.053

# CO[C@H]1CCC[C@H]1N=[N+]=[N-]

Relaxed:
21
positions
C 0.583 0.469 -2.532
O 1.135 0.318 -1.242
C 0.338 -0.458 -0.386
C 1.131 -0.864 0.854
C 0.084 -1.050 1.973
C -1.268 -0.656 1.344
C -0.895 0.259 0.190
N -0.518 1.564 0.767
N -0.301 2.451 -0.061
N -0.104 3.355 -0.718
H 0.414 -0.504 -3.001
H 1.300 1.034 -3.121
H -0.364 1.018 -2.512
H -0.024 -1.347 -0.921
H 1.817 -0.052 1.088
H 1.723 -1.758 0.667
H 0.311 -0.397 2.813
H 0.060 -2.070 2.350
H -1.774 -1.534 0.940
H -1.944 -0.169 2.043
H -1.700 0.389 -0.535

947.1 kJ/mol higher:
21
positions
C 0.490 0.358 -2.591
O 1.097 0.445 -1.181
C 0.539 -0.601 -0.486
C 1.145 -0.856 0.931
C 0.058 -1.250 1.980
C -1.365 -0.571 1.228
C -0.960 0.201 0.068
N -0.487 1.735 0.833
N -0.271 2.505 0.114
N -0.122 3.151 -0.809
H 0.233 -0.557 -2.945
H 1.274 0.928 -3.018
H -0.416 1.173 -2.644
H -0.021 -1.423 -1.005
H 1.979 -0.002 1.014
H 1.620 -1.930 0.713
H 0.450 -0.254 2.928
H 0.000 -1.921 2.423
H -1.836 -1.334 0.995
H -1.895 -0.089 2.057
H -1.692 0.507 -0.541